# Bonds broken and formed (computed, gas phase, 298.15 K, bond dissociation enthalpies in kcal/mol, machine-learned potential, ±0.5 kcal/mol)

CCC1CCN(C2CC2)C1 + BrBr -> Br + CC(Br)C1CCN(C2CC2)C1: ΔH -14.2 kcal/mol
  broken: H-C in CCC1CCN(C2CC2)C1 98.8, Br-Br in BrBr 46.0
  formed: H-Br in Br 87.2, C-Br in CC(Br)C1CCN(C2CC2)C1 71.8